Tautomers, calculated (gas phase, 298.15 K, from a machine-learned potential, ±1.9 kJ/mol)

| tautomer A | tautomer B | ΔH (A to B) (kJ/mol) | ΔG (A to B) (kJ/mol) |
| --- | --- | --- | --- |
| N#CCC1CC(=O)OC1=O | N#CCc1cc(O)oc1O | 139 | 138 |
| N#CCC1CC(=O)OC1=O | N#CCC1=C(O)OC(=O)C1 | 80 | 83 |
| N#CCC1CC(=O)OC1=O | N#CCC1C=C(O)OC1=O | 84 | 84 |
| NC1CC(=O)OC1=O | N=C1C=C(O)OC1O | 120 | 121 |
| NC1CC(=O)OC1=O | NC1C=C(O)OC1=O | 87 | 87 |
| NC1CC(=O)OC1=O | N=C1CC(=O)OC1O | 67 | 67 |
| NC1CC(=O)OC1=O | Nc1cc(O)oc1O | 151 | 148 |
| NCC1CC(=O)OC1=O | NCC1C=C(O)OC1=O | 93 | 93 |
| NCC1CC(=O)OC1=O | NCC1=C(O)OC(=O)C1 | 77 | 79 |
| Nc1ccc(C2CC(=O)OC2=O)cc1 | Nc1ccc(C2=C(O)OC(=O)C2)cc1 | 66 | 65 |
| Nc1ccc(C2CC(=O)OC2=O)cc1 | Nc1ccc(C2C=C(O)OC2=O)cc1 | 87 | 85 |
| Nc1ccc(C2CC(=O)OC2=O)cc1 | Nc1ccc(-c2cc(O)oc2O)cc1 | 136 | 132 |
| O=C(O)CC1CC(=O)OC1=O | O=C(O)CC1C=C(O)OC1=O | 90 | 87 |
| O=C(O)CC1CC(=O)OC1=O | O=C(O)Cc1cc(O)oc1O | 140 | 136 |
| O=C(O)CC1CC(=O)OC1=O | O=C1CC(C=C(O)O)=C(O)O1 | 172 | 170 |
| O=C(O)CC1CC(=O)OC1=O | O=C1OC(O)=CC1C=C(O)O | 184 | 183 |
| O=C1CC(B(O)O)C(=O)O1 | O=C1CC(B(O)O)=C(O)O1 | 60 | 61 |
| O=C1CC(B(O)O)C(=O)O1 | O=C1OC(O)=CC1B(O)O | 91 | 89 |
| O=C1CC(C(=O)O)C(=O)O1 | O=C(O)C1C=C(O)OC1=O | 91 | 90 |
| O=C1CC(C(=O)O)C(=O)O1 | O=C1CC(C(=O)O)=C(O)O1 | 27 | 30 |
| O=C1CC(C(=O)O)C(=O)O1 | O=C1CC(=C(O)O)C(=O)O1 | 27 | 31 |
| O=C1CC(C(F)F)C(=O)O1 | O=C1CC(C(F)F)=C(O)O1 | 80 | 78 |
| O=C1CC(C(F)F)C(=O)O1 | O=C1OC(O)=CC1C(F)F | 88 | 87 |